Calculated vibrations (isolated molecules, harmonic):

**CC(=O)N[C@@H]1C=CCC[C@H]1C(C)C, C11H19NO**

Frequencies (harmonic, cm-1): 50, 54, 66, 73, 84, 136, 201, 208, 228, 247, 267, 289, 310, 350, 406, 433, 444, 489, 504, 538, 575, 624, 639, 698, 733, 828, 882, 914, 924, 935, 954, 976, 992, 997, 1018, 1024, 1046, 1058, 1076, 1108, 1133, 1140, 1161, 1210, 1224, 1229, 1260, 1271, 1296, 1316, 1338, 1362, 1366, 1379, 1401, 1405, 1406, 1408, 1423, 1428, 1478, 1484, 1491, 1496, 1496, 1507, 1515, 1517, 1547, 1702, 1742, 2976, 3016, 3028, 3032, 3036, 3039, 3055, 3064, 3066, 3089, 3101, 3104, 3108, 3124, 3134, 3151, 3154, 3173, 3639
Zero-point energy: 751 kJ/mol
Entropy at 298.15 K (vibrations below 60 cm^-1 counted as 60): 497.6 J/(mol K)
Rotational constants (GHz): 0.977, 0.634, 0.452

**CC(=O)N[C@@H]1C=CCC[C@@H]1C=O, C9H13NO2**

Frequencies (harmonic, cm-1): 34, 57, 64, 84, 121, 166, 209, 240, 259, 286, 375, 398, 428, 477, 507, 580, 611, 648, 681, 724, 751, 813, 896, 914, 943, 980, 993, 998, 1015, 1043, 1060, 1063, 1084, 1118, 1145, 1186, 1232, 1254, 1267, 1298, 1321, 1343, 1368, 1377, 1406, 1409, 1428, 1435, 1478, 1483, 1494, 1500, 1536, 1702, 1740, 1769, 2975, 3011, 3018, 3049, 3057, 3072, 3080, 3104, 3138, 3156, 3156, 3178, 3653
Zero-point energy: 553 kJ/mol
Entropy at 298.15 K (vibrations below 60 cm^-1 counted as 60): 459.0 J/(mol K)
Rotational constants (GHz): 1.437, 0.733, 0.577